## Computed acidities (isolated molecules, 298.15 K, from a machine-learned potential, ±0.03 eV)

### CC(=O)c1cnc(N(C)C)c(S)c1SCC=Nc1nnc[nH]1

ion formed                                    atom  deprotonation enthalpy (eV)
CC(=O)c1cnc(N(C)C)c([S-])c1SCC=Nc1nnc[nH]1    S     14.004
CC(=O)c1cnc(N(C)C)c(S)c1SCC=Nc1nnc[n-]1       N     14.266
[CH2-]C(=O)c1cnc(N(C)C)c(S)c1SCC=Nc1nnc[nH]1  C     14.365

### c1cc(CCC2CCCS2)cc(CC23CCCCC2CCN3)c1

ion formed                              atom  deprotonation enthalpy (eV)
c1cc(CCC2CCCS2)cc(CC23CCCCC2CC[N-]3)c1  N     16.572